# Electron affinities of radicals, computed (isolated molecules, 298.15 K, machine-learned potential, ±2 kJ/mol)

| radical | anion | electron affinity (kJ/mol) |
| --- | --- | --- |
| C=CC=C([O])CC1CC1 | C=CC=C([O-])CC1CC1 | 183.4 |